# Electron affinities of radicals (calculated, gas phase, 298.15 K, ±0.02 eV)

{"radical": "C=CC(SC=C[CH]C#N)C(C)C", "anion": "C=CC(SC=C[CH-]C#N)C(C)C", "electron_affinity_ev": 1.924}